## Enthalpies of isomers, computed (gas phase, 298.15 K)

### C8H6FNO3 (±1 kJ/mol)

isomer,relative enthalpy (kJ/mol)
O=[N+]([O-])c1ccc([C@@H]2O[C@H]2F)cc1,0
O=[N+]([O-])c1ccc([C@@H]2O[C@@H]2F)cc1,2

### C9H12O (±1.9 kJ/mol)

isomer,relative enthalpy (kJ/mol)
CC(C)c1cccc(O)c1,0
CCc1cccc(OC)c1,49
CCc1ccc(OC)cc1,51
CCOCc1ccccc1,60
C=C/C=C/C(=O)CCC=C,177
C#C[C@@H]1CC[C@@H](CC)C1=O,180
O=C/C=C/C=C/C1CCC1,202
C=C(C=O)/C=C/C1CCC1,213
C#C[C@@H]1CC[C@@H]1CC(C)=O,249
C#C/C=C\[C@@H](C=O)C(C)C,252
CC(=O)CC=C=CC1CC1,263
C#CCC(=C=O)CC(C)C,266

### C12H22FNO (±3 kJ/mol)

isomer,relative enthalpy (kJ/mol)
O[C@@H](NC1CCCCC1)[C@H]1CC[C@@H](F)C1,0
CO[C@@]12CCNCCC[C@@H]1C[C@@H](F)CC2,85

### C10H12N10O2S (±4 kJ/mol)

isomer,relative enthalpy (kJ/mol)
N#C[C@@]1(COc2nnn[nH]2)C[C@@H](NC(=O)c2cnn[nH]2)SCN1,0
CC(C)n1cnc(N(C)c2snnc2C(=O)Nc2nnon2)n1,58

### C12H14NO3P (±1.1 kJ/mol)

isomer,relative enthalpy (kJ/mol)
CP(C)/C=C/C(=O)Cc1ccc([N+](=O)[O-])cc1,0
CP(C)/C=C\C(=O)Cc1ccc([N+](=O)[O-])cc1,6

### C12H14O (±1 kJ/mol)

isomer,relative enthalpy (kJ/mol)
C=C(C)/C=C/c1ccc(OC)cc1,0
C=C(C)/C=C\c1ccc(OC)cc1,25

### C6H10O4 (±0.8 kJ/mol)

isomer,relative enthalpy (kJ/mol)
O=C(/C=C\O)OCCCO,0
O=C(/C=C/O)OCCCO,29

### C9H8O2S2 (±2 kJ/mol)

isomer,relative enthalpy (kJ/mol)
CS(=O)(=O)c1ccc2ccsc2c1,0
COc1ccc(Oc2ccsc2)s1,160